Conformers (computed, isolated molecules, atoms numbered as in the SMILES, hydrogens last, machine-learned potential, ±0.4 kJ/mol)

CC(C)(C)c1ccsn1:

{"conformer": "1", "shape": "C1-C2-C5-C6 180°", "relative_energy_kj_per_mol": 0.00}
{"conformer": "2", "shape": "C1-C2-C5-C6 1°", "relative_energy_kj_per_mol": 0.28}

CC(C)(C)c1cnc(Br)c(C(F)F)c1Cl:

{"conformer": "1", "shape": "C1-C2-C5-C6 0°; C8-C10-C11-F12 120°", "relative_energy_kj_per_mol": 0.00}
{"conformer": "2", "shape": "C1-C2-C5-C6 118°; C8-C10-C11-F12 -60°", "relative_energy_kj_per_mol": 4.68}
{"conformer": "3", "shape": "C1-C2-C5-C6 -180°; C8-C10-C11-F12 120°", "relative_energy_kj_per_mol": 15.82}
{"conformer": "4", "shape": "C1-C2-C5-C6 180°; C8-C10-C11-F12 -59°", "relative_energy_kj_per_mol": 20.56}

CC(C)(C)c1cnc(Br)s1:

{"conformer": "1", "shape": "C1-C2-C5-C6 1°", "relative_energy_kj_per_mol": 0.00}
{"conformer": "2", "shape": "C1-C2-C5-C6 -180°", "relative_energy_kj_per_mol": 4.94}